**Reaction enthalpies from bond strengths (calculated, gas phase, 298.15 K, bond dissociation enthalpies in kJ/mol, ±2 kJ/mol)**

COC(=O)COO + [H][H] (hydrogen) -> CO (methanol) + O=CCOO
Broken: O-C in COC(=O)COO 422.6, H-H in [H][H] (hydrogen) 435.4
Formed: O-H in CO (methanol) 438.1, C-H in O=CCOO 374.7
ΔH = 858.0 - 812.8 = 45.2 kJ/mol

NCc1nc(C=O)co1 + S (hydrogen sulfide) -> NCS + O=Cc1cocn1
Broken: C-C in NCc1nc(C=O)co1 443.6, S-H in S (hydrogen sulfide) 380.5
Formed: C-S in NCS 288.9, C-H in O=Cc1cocn1 500.5
ΔH = 824.1 - 789.4 = 34.7 kJ/mol

CCCC(=N)c1ccc(C)cc1 + F (hydrogen fluoride) -> CCCF + Cc1ccc(C=N)cc1
Broken: C-C in CCCC(=N)c1ccc(C)cc1 367.2, F-H in F (hydrogen fluoride) 570.3
Formed: C-F in CCCF 474.0, C-H in Cc1ccc(C=N)cc1 405.4
ΔH = 937.5 - 879.4 = 58.1 kJ/mol